# Electron affinities of radicals, computed (gas phase, 298.15 K, ±0.5 kcal/mol)

| radical | anion | electron affinity (kcal/mol) |
| --- | --- | --- |
| [CH2]S(=O)C(CB(O)O)(OC)OC | [CH2-]S(=O)C(CB(O)O)(OC)OC | 48.3 |
| O=C[C]1COC(=O)C1C1CO1 | O=C[C-]1COC(=O)C1C1CO1 | 57.4 |
| O=CC1COC(=O)[C]1C1CO1 | O=CC1COC(=O)[C-]1C1CO1 | 57.8 |
| COC(CB([O])O)(OC)S(C)=O | COC(CB([O-])O)(OC)S(C)=O | 71.9 |
| C#Cc1cccc2c1[N]C(C(=O)O)=C2 | C#Cc1cccc2cc(C(=O)O)[n-]c12 | 78.4 |
| [C]#Cc1cccc2cc(C(=O)O)[nH]c12 | [C-]#Cc1cccc2cc(C(=O)O)[nH]c12 | 78.7 |
| C#Cc1cccc2cc(C([O])=O)[nH]c12 | C#Cc1cccc2cc(C(=O)[O-])[nH]c12 | 92.8 |